Computed electron affinities of radicals (isolated molecules, 298.15 K, from a machine-learned potential, ±0.6 kcal/mol)

radical	anion	electron affinity (kcal/mol)
[CH2]S(=O)(=O)c1cccc(CCCl)c1	[CH2-]S(=O)(=O)c1cccc(CCCl)c1	57.9